Geometry, calculated (gas phase, Å, at the energy minimum)

N#C[C@H]1[C@H]2CC[C@@H](C(=O)Nc3ccc4sc(/C=N/O)nc4n3)[C@@H]12, C15H13N5O2S:

Rotational constants (GHz): 0.783, 0.086, 0.082

36
N#C[C@H]1[C@H]2CC[C@@H](C(=O)Nc3ccc4sc(/C=N/O)nc4n3)[C@@H]12
S 4.912 1.890 0.275
C 3.297 -0.440 0.159
N 2.678 3.110 -0.297
C 0.995 -0.015 -0.352
H -2.425 -1.702 -1.988
O 6.158 6.084 0.149
C 2.393 1.761 -0.233
H -5.054 -0.703 0.843
H -0.941 0.378 -0.730
N -0.327 -0.406 -0.581
H -3.368 -4.115 1.442
C -2.354 -1.702 -0.896
C 4.522 4.634 -0.053
C -4.362 -2.644 0.125
H 4.110 -1.112 0.391
C -2.686 -2.209 2.040
H 7.098 6.039 0.337
H -2.766 -0.162 0.587
C -0.867 -1.662 -0.574
C -3.001 -2.978 -0.404
C 3.489 0.936 0.069
C 3.939 3.302 -0.054
C -3.210 -0.546 -0.329
N -2.218 -1.482 2.810
O -0.231 -2.679 -0.375
H 1.800 -1.981 0.002
H 3.874 5.480 -0.254
C -3.275 -3.102 1.079
H -5.266 -1.006 -0.878
H -2.792 -3.898 -0.926
C 2.024 -0.930 -0.056
H -5.195 -3.319 -0.002
H -3.286 0.283 -1.031
N 1.160 1.298 -0.443
N 5.771 4.754 0.185
C -4.593 -1.157 -0.034

N#C[C@H]1[C@H]2CCCCCC[C@]12C#CCn1cnc(NO)n1, C15H19N5O:

Rotational constants (GHz): 0.441, 0.258, 0.217

40
N#C[C@H]1[C@H]2CCCCCC[C@]12C#CCn1cnc(NO)n1
H 1.414 0.268 -3.747
C -1.517 -1.997 1.589
H 3.155 -1.737 1.596
H -2.930 2.985 -1.219
C 1.239 -1.657 0.422
C 0.948 2.470 -2.214
H -0.294 -0.192 -3.772
C 0.747 -0.696 -1.990
H -1.774 4.817 0.224
O -1.953 3.874 0.223
N -1.132 1.730 -2.265
C -1.008 2.889 -1.645
H -1.039 0.451 2.770
H 1.084 -3.281 1.783
H 1.026 1.442 1.999
C -0.796 -3.055 0.736
H 1.020 -1.096 2.498
C 3.291 -0.182 0.144
H 1.137 -3.783 0.095
C 1.218 -0.640 1.536
H 2.016 2.460 -2.356
N -2.120 3.589 -1.169
H -1.414 -0.583 -0.072
C -1.675 -0.575 0.988
H -1.046 -1.938 2.575
N 3.851 0.564 -0.543
H -2.735 -0.321 1.025
N 0.250 3.394 -1.583
H -2.518 -2.387 1.775
C 0.513 0.173 -3.142
C 2.551 -1.086 0.981
C -0.927 0.571 1.688
H -1.122 -2.951 -0.302
H -1.119 -4.046 1.061
H 0.692 1.039 0.326
N 0.144 1.495 -2.671
C 0.564 0.694 1.353
C 0.736 -3.032 0.777
H -1.406 1.517 1.432
C 0.928 -1.187 -0.904

N#C[C@H]1[C@H]2CCCCCC[C@@]12C#CCn1cnc(NO)n1, C15H19N5O:

Rotational constants (GHz): 0.469, 0.154, 0.137

40
N#C[C@H]1[C@H]2CCCCCC[C@@]12C#CCn1cnc(NO)n1
H -1.263 0.770 1.034
H -3.230 0.322 -1.076
H -3.819 -1.538 -0.002
H -2.823 2.017 -1.027
H -2.800 -0.216 2.526
C 3.913 1.375 1.797
N 3.353 0.221 1.478
N 4.658 1.958 0.826
C -2.479 1.028 -0.722
H -4.192 0.195 1.554
H -0.953 -1.627 0.965
N 3.798 0.041 0.209
C -2.151 -0.211 -3.503
H 3.981 -1.140 -1.462
H -0.383 1.476 -1.128
H -0.156 0.504 -3.346
N 3.823 1.896 3.090
H -2.444 -1.806 -1.661
C -3.151 -0.132 1.495
C -0.637 -0.660 -1.491
C -3.131 -1.519 0.846
H 3.502 -1.992 0.006
H -1.745 -3.127 0.570
C -1.495 -1.859 -1.127
C -1.768 -2.055 0.375
H 4.163 3.741 3.285
C 3.346 -1.088 -0.578
N -3.102 -0.505 -4.094
H -0.978 -2.735 -1.521
H -2.558 1.910 1.262
C 4.545 1.092 -0.161
C -2.317 0.948 0.809
O 3.374 3.250 3.046
C 1.939 -0.965 -0.955
H 4.987 1.177 -1.139
C -0.984 0.155 -2.748
C 0.772 -0.830 -1.229
H 3.108 1.392 3.599
H -3.551 -2.216 1.573
C -1.151 0.752 -1.372

N#C[C@H]1[C@@H]2CCCCCC[C@]12C#CCn1cnc(NO)n1, C15H19N5O:

Rotational constants (GHz): 0.442, 0.214, 0.166

40
N#C[C@H]1[C@@H]2CCCCCC[C@]12C#CCn1cnc(NO)n1
H 0.837 2.005 -1.718
N -2.301 -0.285 2.296
C 0.993 1.016 -2.131
H 0.615 -2.805 -0.147
H 0.864 0.140 0.604
H -0.566 -0.764 4.911
H 2.526 -0.363 -2.734
C 2.696 -0.842 -0.005
C -1.723 -0.086 3.466
C -3.160 1.250 0.616
C 3.084 0.408 -0.799
H -3.431 2.304 0.575
O -0.664 -2.154 3.527
C -2.242 1.844 2.889
C 0.070 0.668 -3.276
H 3.394 -0.915 0.830
C -0.155 0.066 -1.891
H 0.456 -0.014 -4.021
C -1.261 0.573 -1.118
N -2.636 0.985 1.941
H -0.685 -1.708 0.282
C 2.432 0.569 -2.172
H -4.064 0.659 0.476
C -0.847 1.653 -3.779
H 2.871 1.294 -0.195
C 0.112 -1.411 -1.692
C 1.263 -0.876 0.550
C -2.163 0.917 -0.397
H -2.388 2.908 2.813
H -1.283 -2.882 3.617
N -1.277 -1.121 4.287
H 4.166 0.392 -0.949
H 2.985 1.320 -2.742
N -1.660 1.203 3.887
C 0.285 -1.765 -0.215
H 2.877 -1.729 -0.621
N -1.584 2.454 -4.174
H 1.280 -1.239 1.578
H -0.720 -1.981 -2.109
H 1.001 -1.689 -2.260

N#C[C@H]1[C@H]2CS[C@H](C[C@@H](O)C(=O)O[C@@H]3CCC[C@@H]4CCC[C@@H]43)O[C@H]12, C18H25NO4S:

Rotational constants (GHz): 0.286, 0.182, 0.140

49
N#C[C@H]1[C@H]2CS[C@H](C[C@@H](O)C(=O)O[C@@H]3CCC[C@@H]4CCC[C@@H]43)O[C@H]12
C 0.719 1.350 -2.464
H -0.300 1.181 -0.207
C -2.309 -0.658 0.970
C -1.404 -1.744 1.595
C 1.111 1.399 -3.917
O 1.349 1.732 -1.284
H -1.805 -3.254 0.147
H -2.045 0.232 -1.026
H 0.372 -2.990 3.333
H 0.803 3.349 -3.135
H 1.342 3.647 0.503
C 0.238 2.095 -0.446
H -0.052 3.095 1.426
H 2.065 1.801 -4.223
H -1.857 1.821 -2.997
C 0.776 2.764 0.796
H -0.006 0.555 -2.302
H 2.406 1.365 0.931
C -1.237 2.712 -2.931
C 0.609 0.326 -4.736
H 2.263 2.397 3.378
H 0.623 -3.901 -0.282
C -0.832 -1.598 -0.740
S -1.027 3.273 -1.172
C 1.363 -2.799 1.428
H 0.071 -0.997 -0.606
C -0.957 -2.609 0.399
H -0.653 -0.747 3.347
H -2.937 -1.275 -1.017
O 0.366 -0.071 1.693
H 1.802 -2.006 0.818
H 1.605 -1.739 3.316
H -3.353 -0.822 1.228
H -2.042 0.331 1.345
C 0.250 -3.505 0.665
H -1.967 -2.360 2.301
C 1.728 1.884 1.614
C 0.199 2.461 -3.273
N 0.167 -0.533 -5.374
C 1.005 0.831 2.436
C -0.258 -1.172 2.425
O 2.463 2.705 2.485
O 1.036 0.833 3.645
H -0.076 -4.366 1.256
H -1.720 3.539 -3.447
H 2.164 -3.503 1.654
C -2.096 -0.752 -0.559
C 0.818 -2.202 2.720
H -0.779 -2.076 -1.718

N#C[C@H]1[C@H]2CS[C@@H](C[C@@H](O)C(=O)O[C@H]3CCC[C@@H]4CCC[C@H]43)O[C@@H]12, C18H25NO4S:

Rotational constants (GHz): 0.306, 0.135, 0.116

49
N#C[C@H]1[C@H]2CS[C@@H](C[C@@H](O)C(=O)O[C@H]3CCC[C@@H]4CCC[C@H]43)O[C@@H]12
S -2.429 -3.519 0.317
H 1.044 2.394 -1.189
C 0.946 1.761 2.931
C -0.808 -2.588 -3.636
H 1.881 3.896 -0.816
H -3.409 -4.572 -2.597
H 2.974 1.668 -2.250
H -0.911 -0.963 0.432
H 0.002 1.691 3.472
H 1.569 2.481 3.468
H -2.149 0.818 -0.781
N 0.308 -2.287 -3.703
O -3.718 0.862 0.541
C 2.639 0.991 0.674
H -1.581 -5.197 -1.103
C 1.931 2.813 -0.712
C -2.761 -1.781 -0.225
H 0.229 3.323 1.615
C -1.716 -4.127 -1.238
C -2.187 -2.980 -3.551
H -0.739 -3.676 -1.396
C -2.355 0.637 0.277
H 3.392 -0.539 2.008
C -3.045 -2.390 -2.463
H -4.059 -2.095 -2.708
H 2.661 3.025 1.299
C -2.658 -3.828 -2.374
C -1.517 1.608 1.081
O -0.225 1.478 0.816
H -2.180 -0.992 1.668
O -2.375 -1.567 -1.570
H 3.930 2.985 -1.607
C 1.651 0.405 2.882
H 4.212 0.344 -0.708
H 4.607 1.747 0.279
H 1.935 0.313 0.179
C 2.941 0.453 2.060
C 3.215 2.210 -1.338
C 3.803 1.254 -0.273
C 1.979 2.366 0.747
C 0.692 2.339 1.543
O -2.003 2.393 1.863
C -1.974 -0.802 0.614
H 0.977 -0.335 2.441
H 3.667 1.111 2.550
H -3.748 1.568 1.200
H 1.858 0.072 3.900
H -2.664 -3.157 -4.503
H -3.833 -1.610 -0.115